# Computed dissociation curves (isolated molecules, molecules kept rigid in the shapes that they have in contact, zero with the same shapes far apart, ±0.1 kcal/mol)

## Brc1cnc[nH]1 and C1CO1, H···O

distance (Å): interaction energy (kcal/mol)
- 1.45: -3.0
- 1.65: -8.1
- 1.85: -9.2
- 2.05: -8.6
- 2.25: -7.5
- 2.55: -5.7
- 2.85: -4.2
- 3.35: -2.6
- 3.85: -1.7
- 4.85: -0.8
- 5.85: -0.4
- 7.85: -0.2

## C[C@@H](Cl)N=O and Oc1ccccc1, O···H

- 1.61: -1.3
- 1.81: -4.3
- 2.01: -4.9
- 2.21: -4.6
- 2.41: -4.0
- 2.71: -3.0
- 3.01: -2.3
- 3.51: -1.4
- 4.01: -0.9
- 5.01: -0.5
- 6.01: -0.2
- 8.01: -0.1

## O/N=C/CCl and CO, H···O

- 1.47: -2.1
- 1.67: -7.6
- 1.87: -8.8
- 2.07: -8.2
- 2.27: -7.0
- 2.57: -5.1
- 2.87: -3.6
- 3.37: -2.0
- 3.87: -1.2
- 4.87: -0.5
- 5.87: -0.2
- 7.87: -0.1

## C#CC[C@@H](O)[SiH3] and F, C···H

- 1.77: -2.0
- 1.97: -4.8
- 2.17: -5.5
- 2.37: -5.1
- 2.57: -4.4
- 2.87: -3.2
- 3.17: -2.2
- 3.67: -1.2
- 4.17: -0.6
- 5.17: -0.2
- 6.17: 0.0
- 8.17: 0.0

## [SiH3]c1cnc[nH]1 and Cc1ccccc1, Si···C

- 3.31: -4.5
- 3.51: -6.8
- 3.71: -7.4
- 3.91: -7.0
- 4.11: -6.3
- 4.41: -5.1
- 4.71: -4.0
- 5.21: -2.6
- 5.71: -1.7
- 6.71: -0.8
- 7.71: -0.4
- 9.71: -0.1

## O=CC/C=C/S and C, S···C

- 3.56: -1.2
- 3.76: -1.6
- 3.96: -1.7
- 4.16: -1.6
- 4.36: -1.5
- 4.66: -1.3
- 4.96: -1.0
- 5.46: -0.7
- 5.96: -0.4
- 6.96: -0.2
- 7.96: -0.1
- 9.96: 0.0